Proton affinities, calculated (isolated molecules, 298.15 K, machine-learned potential, ±0.5 kcal/mol)

CSCNCC(=O)O

ion formed,atom,proton affinity (kcal/mol)
CSC[NH2+]CC(=O)O,N,218.8

CC(O)C(O)C(N)=O

ion formed,atom,proton affinity (kcal/mol)
CC(O)C(O)C(N)=[OH+],O,215.7

NC(=O)CC=Cc1cccc(Cl)c1

ion formed,atom,proton affinity (kcal/mol)
NC(=[OH+])CC=Cc1cccc(Cl)c1,O,211.5

CC1CCSC1

ion formed,atom,proton affinity (kcal/mol)
CC1CC[SH+]C1,S,204.1

CC(C)(N)C1CCCN1

ion formed,atom,proton affinity (kcal/mol)
CC(C)(N)C1CCC[NH2+]1,N,238.8
CC(C)([NH3+])C1CCCN1,N,234.0

CC(=O)CC(C)(C)C1(O)Cc2c(B(O)O)cccc2C(N)N1

ion formed,atom,proton affinity (kcal/mol)
CC(=O)CC(C)(C)C1(O)Cc2c(B(O)O)cccc2C(N)[NH2+]1,N,242.9
CC(=O)CC(C)(C)C1(O)Cc2c(B(O)O)cccc2C([NH3+])N1,N,234.9
CC(=O)CC(C)(C)C1(O)Cc2c(B(O)[OH2+])cccc2C(N)N1,O,185.5

C#Cc1cncc(C=C)c1

ion formed,atom,proton affinity (kcal/mol)
C#Cc1c[nH+]cc(C=C)c1,N,222.5

Oc1ccc2ccc(C(F)(F)F)cc2n1

ion formed,atom,proton affinity (kcal/mol)
Oc1ccc2ccc(C(F)(F)F)cc2[nH+]1,N,216.8
[OH2+]c1ccc2ccc(C(F)(F)F)cc2n1,O,173.2

COCCc1cccc(N)c1

ion formed,atom,proton affinity (kcal/mol)
COCCc1cccc([NH3+])c1,N,215.1
C[OH+]CCc1cccc(N)c1,O,206.7

OB(O)c1cccnc1 (3-dihydroxyborylpyridine)

ion formed,atom,proton affinity (kcal/mol)
OB(O)c1ccc[nH+]c1,N,227.3
OB([OH2+])c1cccnc1,O,178.1

COC(=O)c1ccc2c(C(=O)O)c[nH]c2c1

ion formed,atom,proton affinity (kcal/mol)
COC(=[OH+])c1ccc2c(C(=O)O)c[nH]c2c1,O,207.9
COC(=O)c1ccc2c(C(O)=[OH+])c[nH]c2c1,O,206.3

C#Cc1nc(C(C)C)co1

ion formed,atom,proton affinity (kcal/mol)
C#Cc1[nH+]c(C(C)C)co1,N,217.1